**Geometry and vibrations (computed, isolated molecules, Å, at the energy minimum)**

Nc1snnc1[N+](=O)[O-], C2H2N4O2S

Harmonic vibrations (cm^-1): 73, 123, 188, 256, 277, 345, 398, 488, 521, 531, 609, 648, 664, 773, 780, 847, 921, 1170, 1295, 1314, 1386, 1423, 1523, 1604, 1629, 3569, 3737
Zero-point energy: 38.7 kcal/mol
Entropy at 298.15 K (vibrations below 60 cm^-1 counted as 60): 371.0 J/(mol K)
Rotational constants (GHz): 2.721, 1.267, 0.865

11
Nc1snnc1[N+](=O)[O-]
C 0.69 0.10 -0.18
O -0.13 -1.79 -1.13
N 1.72 0.95 0.03
S -0.20 1.89 1.30
N 0.87 -1.06 -1.00
H -1.71 -1.07 -0.10
N -1.68 -0.20 0.40
H -2.45 0.10 0.96
C -0.51 0.44 0.45
N 1.45 1.94 0.77
O 1.95 -1.28 -1.50

O=C(B(O)O)[C@H]1C[C@H]2[C@H](C[C@@]2(O)S)N1, C7H12BNO4S

Harmonic vibrations (cm^-1): 34, 47, 56, 78, 118, 120, 181, 224, 239, 272, 301, 314, 351, 379, 388, 436, 449, 472, 504, 567, 610, 617, 680, 687, 729, 781, 803, 840, 847, 870, 876, 912, 932, 976, 1016, 1026, 1032, 1052, 1066, 1086, 1116, 1128, 1151, 1172, 1201, 1221, 1246, 1253, 1290, 1312, 1329, 1335, 1364, 1370, 1415, 1466, 1472, 1486, 1490, 1702, 2697, 3036, 3046, 3074, 3116, 3120, 3126, 3143, 3513, 3781, 3820, 3848
Zero-point energy: 126.9 kcal/mol
Entropy at 298.15 K (vibrations below 60 cm^-1 counted as 60): 498.8 J/(mol K)
Rotational constants (GHz): 1.175, 0.362, 0.301

26
O=C(B(O)O)[C@H]1C[C@H]2[C@H](C[C@@]2(O)S)N1
H 2.19 -1.17 3.50
C -0.52 -1.56 0.96
C 1.23 -0.65 1.91
H -0.74 0.10 2.52
H 1.47 -2.02 0.16
H 3.40 -0.61 0.99
N -0.92 -1.36 -0.42
C -1.26 0.59 -1.88
S 2.57 0.40 1.28
O 0.44 2.44 -2.38
B -0.77 1.91 -2.66
H -2.40 1.90 -3.63
C -0.42 -0.04 -0.80
C -0.22 -0.16 1.61
C 0.96 -1.95 1.12
O -1.60 2.43 -3.58
H -1.44 1.27 0.60
H -1.93 -1.35 -0.52
H 0.61 -0.11 -1.15
O 1.31 -0.84 3.30
H 0.28 1.64 0.44
C -0.45 0.83 0.48
O -2.37 0.16 -2.16
H 1.16 -2.85 1.71
H -1.23 -2.20 1.48
H 0.64 3.22 -2.90